Computed electron affinities of radicals (gas phase, 298.15 K, machine-learned potential, ±0.02 eV)

radical: anion; electron affinity (eV)
C[C](C#N)CCC(C)C: C[C-](C#N)CCC(C)C; 1.250
NC[N]C(=O)OCC(N)=O: NC[N-]C(=O)OCC(N)=O; 3.249
NCNC(=O)O[CH]C(N)=O: NCNC(=O)O[CH-]C(N)=O; 1.528
[NH]C(=O)COC(=O)NCN: [NH-]C(=O)COC(=O)NCN; 3.041
CC#Cc1cc(-c2ccc([NH])cc2)no1: CC#Cc1cc(-c2ccc([NH-])cc2)no1; 2.075
[CH2]C(=O)NC1CCC(Br)CC1: [CH2-]C(=O)NC1CCC(Br)CC1; 1.755
CC(=O)[N]C1CCC(Br)CC1: CC(=O)[N-]C1CCC(Br)CC1; 2.963
[NH]C(=O)c1cccnc1N: [NH-]C(=O)c1cccnc1N; 3.311
[NH]c1ncccc1C(N)=O: [NH-]c1ncccc1C(N)=O; 2.687